**Calculated conformers (isolated molecules, atoms numbered as in the SMILES, hydrogens last, machine-learned potential, ±0.004 eV)**

C=C(/C=C/c1ccc(C(F)(F)F)cc1)B(O)O:

conformer: shape | ΔE (eV)
1: C1-C2-C3-C4 179°; C3-C4-C5-C6 177°; C7-C8-C9-F10 -124°; C1-C2-B15-O16 -147°; C2-B15-O16-H26 178° | 0.000
2: C1-C2-C3-C4 -42°; C3-C4-C5-C6 -15°; C7-C8-C9-F10 31°; C1-C2-B15-O16 169°; C2-B15-O16-H26 -4° | 0.075
3: C1-C2-C3-C4 178°; C3-C4-C5-C6 171°; C7-C8-C9-F10 -150°; C1-C2-B15-O16 173°; C2-B15-O16-H26 -179° | 0.110
4: C1-C2-C3-C4 34°; C3-C4-C5-C6 -171°; C7-C8-C9-F10 -114°; C1-C2-B15-O16 -7°; C2-B15-O16-H26 179° | 0.159

C=C(/C=C\c1ccc(C(F)(F)F)cc1)B(O)O:

1: C1-C2-C3-C4 -147°; C3-C4-C5-C6 35°; C7-C8-C9-F10 150°; C1-C2-B15-O16 28°; C2-B15-O16-H26 -176° | 0.000
2: C1-C2-C3-C4 -155°; C3-C4-C5-C6 42°; C7-C8-C9-F10 145°; C1-C2-B15-O16 38°; C2-B15-O16-H26 6° | 0.065
3: C1-C2-C3-C4 -152°; C3-C4-C5-C6 36°; C7-C8-C9-F10 149°; C1-C2-B15-O16 36°; C2-B15-O16-H26 6° | 0.116

C=C(/C=C/c1ccc(C(F)(F)F)cc1)N(C)C:

1: C1-C2-C3-C4 159°; C3-C4-C5-C6 -13°; C7-C8-C9-F10 143°; C1-C2-N15-C16 -10° | 0.000
2: C1-C2-C3-C4 -159°; C3-C4-C5-C6 -171°; C7-C8-C9-F10 -40°; C1-C2-N15-C16 10° | 0.001
3: C1-C2-C3-C4 -40°; C3-C4-C5-C6 166°; C7-C8-C9-F10 5°; C1-C2-N15-C16 0° | 0.016
4: C1-C2-C3-C4 40°; C3-C4-C5-C6 17°; C7-C8-C9-F10 -152°; C1-C2-N15-C16 0° | 0.017
5: C1-C2-C3-C4 -40°; C3-C4-C5-C6 168°; C7-C8-C9-F10 -73°; C1-C2-N15-C16 1° | 0.018

C=C(/C=C/c1ccc(C(F)(F)F)cc1)NC(C)=O:

1: C1-C2-C3-C4 -171°; C3-C4-C5-C6 8°; C7-C8-C9-F10 90°; C1-C2-N15-C16 7°; C2-N15-C16-C17 -177° | 0.000
2: C1-C2-C3-C4 -37°; C3-C4-C5-C6 164°; C7-C8-C9-F10 37°; C1-C2-N15-C16 -7°; C2-N15-C16-C17 -177° | 0.079
3: C1-C2-C3-C4 -37°; C3-C4-C5-C6 -18°; C7-C8-C9-F10 -111°; C1-C2-N15-C16 -5°; C2-N15-C16-C17 178° | 0.082
4: C1-C2-C3-C4 -38°; C3-C4-C5-C6 -18°; C7-C8-C9-F10 -177°; C1-C2-N15-C16 -7°; C2-N15-C16-C17 180° | 0.082
5: C1-C2-C3-C4 36°; C3-C4-C5-C6 -19°; C7-C8-C9-F10 -14°; C1-C2-N15-C16 -157°; C2-N15-C16-C17 179° | 0.085

C=C(/C=C/c1ccc(C(F)(F)F)cc1)OC(C)=O:

1: C1-C2-C3-C4 178°; C3-C4-C5-C6 9°; C7-C8-C9-F10 -4°; C1-C2-O15-C16 98°; C2-O15-C16-C17 179° | 0.000
2: C1-C2-C3-C4 180°; C3-C4-C5-C6 -10°; C7-C8-C9-F10 2°; C1-C2-O15-C16 57°; C2-O15-C16-C17 178° | 0.015
3: C1-C2-C3-C4 -31°; C3-C4-C5-C6 164°; C7-C8-C9-F10 16°; C1-C2-O15-C16 -114°; C2-O15-C16-C17 -179° | 0.091
4: C1-C2-C3-C4 -31°; C3-C4-C5-C6 166°; C7-C8-C9-F10 -144°; C1-C2-O15-C16 -115°; C2-O15-C16-C17 -180° | 0.092
5: C1-C2-C3-C4 -25°; C3-C4-C5-C6 -165°; C7-C8-C9-F10 28°; C1-C2-O15-C16 127°; C2-O15-C16-C17 177° | 0.102

C=C(/C=C\c1ccc(C(F)(F)F)cc1)[S@](C)=O:

1: C1-C2-C3-C4 -45°; C3-C4-C5-C6 -42°; C7-C8-C9-F10 -32°; C1-C2-S15-C16 115° | 0.000
2: C1-C2-C3-C4 -44°; C3-C4-C5-C6 -42°; C7-C8-C9-F10 23°; C1-C2-S15-C16 115° | 0.001
3: C1-C2-C3-C4 -42°; C3-C4-C5-C6 138°; C7-C8-C9-F10 -147°; C1-C2-S15-C16 115° | 0.001
4: C1-C2-C3-C4 157°; C3-C4-C5-C6 -48°; C7-C8-C9-F10 133°; C1-C2-S15-C16 115° | 0.005
5: C1-C2-C3-C4 68°; C3-C4-C5-C6 37°; C7-C8-C9-F10 167°; C1-C2-S15-C16 117° | 0.030